## Electron affinities of radicals (calculated, gas phase, 298.15 K, ±0.02 eV)

radical: anion, electron affinity (eV)
CC[C](N)C(=O)OCOC: CC[C-](N)C(=O)OCOC, 1.173
CCC([NH])C(=O)OCOC: CCC([NH-])C(=O)OCOC, 1.446
[NH]CCOc1cccc([N+](=O)[O-])c1: [NH-]CCOc1cccc([N+](=O)[O-])c1, 1.505
C#Cc1cc2ccc(C[O])cc2o1: C#Cc1cc2ccc(C[O-])cc2o1, 2.314
C#CCC([O])CC(C)C: C#CCC([O-])CC(C)C, 2.318
CCc1c(C=O)ccc2cccc([N]Cc3ccccc3)c12: CCc1c(C=O)ccc2cccc([N-]Cc3ccccc3)c12, 2.444
C=NC(=O)[CH]c1ccncc1: C=NC(=O)[CH-]c1ccncc1, 2.714
[CH2]C(=O)Oc1cccc(S(=O)(=O)NCO)c1: [CH2-]C(=O)Oc1cccc(S(=O)(=O)NCO)c1, 2.987
[C]#CCC(O)CC(C)C: [C-]#CCC(O)CC(C)C, 3.257
[C]#Cc1cc2ccc(CO)cc2o1: [C-]#Cc1cc2ccc(CO)cc2o1, 3.425
O=C([N]OC(F)(F)F)NB(O)O: O=C([N-]OC(F)(F)F)NB(O)O, 3.438
C#Cc1nsnc1B([O])O: C#Cc1nsnc1B([O-])O, 3.563
CC(=O)Oc1cccc(S(=O)(=O)[N]CO)c1: CC(=O)Oc1cccc(S(=O)(=O)[N-]CO)c1, 3.594
[C]#Cc1nsnc1B(O)O: [C-]#Cc1nsnc1B(O)O, 3.640
O=C([N]B(O)O)NOC(F)(F)F: O=C([N-]B(O)O)NOC(F)(F)F, 4.022
[O]B(O)NC(=O)NOC(F)(F)F: O=C(NOC(F)(F)F)NB([O-])O, 4.345